Geometry (calculated, isolated molecules, Å, at the energy minimum)

17
C7H8N2
H 1.3767 -2.1567 -0.6376
H -1.3414 2.4811 -0.5872
C -0.2456 1.0338 1.4499
N -1.4182 -2.5005 1.3259
H -0.7110 -0.9927 -1.3371
C -0.6046 0.6202 0.0549
H -0.5658 2.0552 1.6369
H -0.7171 0.3810 2.1853
C 1.8898 -0.2648 -1.3538
N 2.4029 0.4103 -2.1391
C -1.1405 1.4498 -0.8390
H 1.6525 -0.9470 0.6066
C -0.3024 -0.8100 -0.3429
H 0.8324 0.9863 1.6140
H -1.3808 1.1246 -1.8414
C -0.9394 -1.7581 0.5801
C 1.2125 -1.1127 -0.3755

Structure: C=C(C)[C@H](C#N)CC#N

24
C9H13NO
H 0.6733 -1.4122 -0.0105
C 0.0420 -0.7511 -0.6005
H -3.4698 -1.4478 1.9668
C -0.7917 -1.4774 2.3607
C -1.5983 -0.7421 1.3316
C -1.6268 1.0342 -0.3906
H 3.6947 2.1216 -1.0847
C 0.9167 0.0757 -1.5266
H 3.0791 1.3914 -2.5940
C 2.0389 0.7992 -0.8116
H -0.0905 0.7123 0.9597
C -0.7874 0.1073 0.3743
H -3.5015 -0.2738 0.5382
C -2.9273 -0.8252 1.2695
C 2.8074 1.8055 -1.6236
H -0.6415 -1.3663 -1.1859
H -0.1023 -2.1863 1.9022
H 0.3280 0.8057 -2.0883
H -0.1888 -0.7806 2.9449
H -1.4422 -2.0256 3.0377
H 2.1682 2.6698 -1.8096
H 1.3847 -0.5665 -2.2779
O 2.2988 0.5779 0.3520
N -2.2636 1.7543 -1.0338

Structure: C=C(C)[C@H](C#N)CCC(C)=O